# Bond lengths and angles, calculated (gas phase, atoms numbered as in the SMILES, hydrogens last)

## CC(C)(C)c1ccc2ccc(C(N)=O)nc2c1

{"bond": "C1-C2", "length_angstrom": 1.526}
{"bond": "C2-C3", "length_angstrom": 1.533}
{"bond": "C2-C4", "length_angstrom": 1.533}
{"bond": "C2-C5", "length_angstrom": 1.523}
{"bond": "C5:C6", "length_angstrom": 1.424}
{"bond": "C6:C7", "length_angstrom": 1.368}
{"bond": "C7:C8", "length_angstrom": 1.416}
{"bond": "C8:C9", "length_angstrom": 1.412}
{"bond": "C9:C10", "length_angstrom": 1.368}
{"bond": "C10:C11", "length_angstrom": 1.411}
{"bond": "C11-C12", "length_angstrom": 1.507}
{"bond": "C12-N13", "length_angstrom": 1.348}
{"bond": "C12=O14", "length_angstrom": 1.218}
{"bond": "C11:N15", "length_angstrom": 1.316}
{"bond": "N15:C16", "length_angstrom": 1.361}
{"bond": "C16:C17", "length_angstrom": 1.417}
{"bond": "C17:C5", "length_angstrom": 1.373}
{"bond": "C16:C8", "length_angstrom": 1.414}
{"bond": "C1-H18", "length_angstrom": 1.090}
{"bond": "C1-H19", "length_angstrom": 1.090}
{"bond": "C1-H20", "length_angstrom": 1.090}
{"bond": "C3-H21", "length_angstrom": 1.090}
{"bond": "C3-H22", "length_angstrom": 1.089}
{"bond": "C3-H23", "length_angstrom": 1.091}
{"bond": "C4-H24", "length_angstrom": 1.089}
{"bond": "C4-H25", "length_angstrom": 1.090}
{"bond": "C4-H26", "length_angstrom": 1.091}
{"bond": "C6-H27", "length_angstrom": 1.081}
{"bond": "C7-H28", "length_angstrom": 1.082}
{"bond": "C9-H29", "length_angstrom": 1.082}
{"bond": "C10-H30", "length_angstrom": 1.079}
{"bond": "N13-H31", "length_angstrom": 1.004}
{"bond": "N13-H32", "length_angstrom": 1.002}
{"bond": "C17-H33", "length_angstrom": 1.080}

{"angle": "C1-C2-C3", "value_degrees": 108.4}
{"angle": "C1-C2-C4", "value_degrees": 108.4}
{"angle": "C1-C2-C5", "value_degrees": 112.0}
{"angle": "C3-C2-C4", "value_degrees": 109.4}
{"angle": "C3-C2-C5", "value_degrees": 109.3}
{"angle": "C4-C2-C5", "value_degrees": 109.3}
{"angle": "C2-C5-C6", "value_degrees": 119.0}
{"angle": "C2-C5-C17", "value_degrees": 122.9}
{"angle": "C6-C5-C17", "value_degrees": 118.1}
{"angle": "C5-C6-C7", "value_degrees": 121.7}
{"angle": "C6-C7-C8", "value_degrees": 120.5}
{"angle": "C7-C8-C9", "value_degrees": 123.4}
{"angle": "C7-C8-C16", "value_degrees": 118.5}
{"angle": "C9-C8-C16", "value_degrees": 118.1}

## CC(C)(C)c1ccc2ccc(C=O)cc2n1

{"bond": "C1-C2", "length_angstrom": 1.533}
{"bond": "C2-C3", "length_angstrom": 1.533}
{"bond": "C2-C4", "length_angstrom": 1.524}
{"bond": "C2-C5", "length_angstrom": 1.521}
{"bond": "C5:C6", "length_angstrom": 1.426}
{"bond": "C6:C7", "length_angstrom": 1.365}
{"bond": "C7:C8", "length_angstrom": 1.414}
{"bond": "C8:C9", "length_angstrom": 1.418}
{"bond": "C9:C10", "length_angstrom": 1.367}
{"bond": "C10:C11", "length_angstrom": 1.416}
{"bond": "C11-C12", "length_angstrom": 1.477}
{"bond": "C12=O13", "length_angstrom": 1.210}
{"bond": "C11:C14", "length_angstrom": 1.374}
{"bond": "C14:C15", "length_angstrom": 1.413}
{"bond": "C15:N16", "length_angstrom": 1.365}
{"bond": "N16:C5", "length_angstrom": 1.313}
{"bond": "C15:C8", "length_angstrom": 1.413}
{"bond": "C1-H17", "length_angstrom": 1.090}
{"bond": "C1-H18", "length_angstrom": 1.090}
{"bond": "C1-H19", "length_angstrom": 1.090}
{"bond": "C3-H20", "length_angstrom": 1.090}
{"bond": "C3-H21", "length_angstrom": 1.090}
{"bond": "C3-H22", "length_angstrom": 1.090}
{"bond": "C4-H23", "length_angstrom": 1.088}
{"bond": "C4-H24", "length_angstrom": 1.088}
{"bond": "C4-H25", "length_angstrom": 1.091}
{"bond": "C6-H26", "length_angstrom": 1.080}
{"bond": "C7-H27", "length_angstrom": 1.082}
{"bond": "C9-H28", "length_angstrom": 1.082}
{"bond": "C10-H29", "length_angstrom": 1.080}
{"bond": "C12-H30", "length_angstrom": 1.104}
{"bond": "C14-H31", "length_angstrom": 1.083}

{"angle": "C1-C2-C3", "value_degrees": 109.5}
{"angle": "C1-C2-C4", "value_degrees": 109.0}
{"angle": "C1-C2-C5", "value_degrees": 109.1}
{"angle": "C3-C2-C4", "value_degrees": 109.1}
{"angle": "C3-C2-C5", "value_degrees": 109.1}
{"angle": "C4-C2-C5", "value_degrees": 111.1}
{"angle": "C2-C5-C6", "value_degrees": 119.4}
{"angle": "C2-C5-N16", "value_degrees": 118.5}
{"angle": "C6-C5-N16", "value_degrees": 122.0}
{"angle": "C5-C6-C7", "value_degrees": 119.9}
{"angle": "C6-C7-C8", "value_degrees": 119.2}
{"angle": "C7-C8-C9", "value_degrees": 123.2}
{"angle": "C7-C8-C15", "value_degrees": 117.0}
{"angle": "C9-C8-C15", "value_degrees": 119.8}